Calculated positions (bohr), relaxed molecules. Atoms in the order of the SMILES, hydrogens last

C1: at (3.282, -0.462, -6.408)
C2: at (1.705, 0.994, -4.543)
O3: at (1.152, 3.194, -4.867)
C4: at (0.845, -0.430, -2.220)
C5: at (-0.397, 1.254, -0.263)
C6: at (-2.893, 2.454, -1.087)
O7: at (-4.332, 2.829, 1.197)
C8: at (-3.484, 1.326, 3.059)
O9: at (-4.441, 1.235, 5.108)
C10: at (-1.192, -0.141, 2.132)
S11: at (1.370, -0.177, 4.414)
C12: at (0.002, -2.414, 6.549)
O13: at (3.488, -1.473, 3.109)
H14: at (3.639, 0.686, -8.069)
H15: at (5.067, -0.989, -5.523)
H16: at (2.331, -2.211, -6.939)
H17: at (2.461, -1.396, -1.375)
H18: at (-0.461, -1.914, -2.835)
H19: at (0.912, 2.768, 0.248)
H20: at (-2.660, 4.273, -1.991)
H21: at (-3.968, 1.200, -2.322)
H22: at (-1.726, -2.101, 1.760)
H23: at (-0.252, -4.191, 5.546)
H24: at (1.338, -2.652, 8.088)
H25: at (-1.785, -1.658, 7.228)

SMILES: CC(=O)C[C@H]1COC(=O)[C@@H]1[S@@](C)=O

C1: at (3.566, 1.240, 2.077)
S2: at (2.053, 2.445, -0.685)
O3: at (0.974, 4.964, 0.041)
C4: at (-0.726, 0.355, -0.635)
N5: at (-0.024, -2.214, -1.169)
C6: at (-0.742, -4.019, 0.647)
F7: at (-3.212, -3.810, 1.363)
F8: at (0.602, -3.673, 2.801)
C9: at (-2.637, 1.330, -2.594)
O10: at (-3.536, -0.082, -4.129)
O11: at (-3.220, 3.756, -2.453)
H12: at (2.282, 1.412, 3.672)
H13: at (4.100, -0.714, 1.746)
H14: at (5.231, 2.409, 2.358)
H15: at (-1.537, 0.592, 1.248)
H16: at (-0.723, -2.700, -2.888)
H17: at (-0.435, -5.921, -0.057)
H18: at (-2.012, 4.629, -1.338)

SMILES: C[S@](=O)[C@H](NC(F)F)C(=O)O